**Calculated conformers (isolated molecules, atoms numbered as in the SMILES, hydrogens last, from a machine-learned potential, ±0.1 kcal/mol)**

CN(C)[C@@H]1C[C@H]2CCCC[C@@H]2C[C@@H]1S:

conformer,shape,relative energy (kcal/mol)
1,C1-N2-C4-C5 -56°; C12-C13-S14-H37 -162°,0.00
2,C1-N2-C4-C5 -59°; C12-C13-S14-H37 44°,1.68
3,C1-N2-C4-C5 68°; C12-C13-S14-H37 48°,4.03
4,C1-N2-C4-C5 -94°; C12-C13-S14-H37 165°,4.17

CN(C)[C@@H]1C[C@H]2CCCC[C@@H]2C[C@H]1S:

conformer,shape,relative energy (kcal/mol)
1,C1-N2-C4-C5 -170°; C12-C13-S14-H37 -164°; N2 on C4 axial; C7 on C6 equatorial; C10 on C11 equatorial; S14 on C13 axial; C5 on C6 equatorial; C12 on C11 equatorial,0.00
2,C1-N2-C4-C5 48°; C12-C13-S14-H37 -168°; N2 on C4 axial; C7 on C6 equatorial; C10 on C11 equatorial; S14 on C13 axial; C5 on C6 equatorial; C12 on C11 equatorial,3.86
3,C1-N2-C4-C5 74°; C12-C13-S14-H37 -172°; N2 on C4 axial; C7 on C6 equatorial; C10 on C11 equatorial; S14 on C13 axial; C5 on C6 equatorial; C12 on C11 equatorial,3.88
4,C1-N2-C4-C5 -63°; C12-C13-S14-H37 149°,4.07